Bond strengths (calculated, isolated molecules, 298.15 K, some bonds left out, from a machine-learned potential, ±0.6 kcal/mol)

**C=CCCN(C)C=C**

bond: radicals formed, bond dissociation enthalpy (kcal/mol)
C-H: [CH]=CN(C)CCC=C + [H], 113.1
C-H: [CH]=CCCN(C)C=C + [H], 111.3
C-H: C=[C]CCN(C)C=C + [H], 107.8
C-H: C=[C]N(C)CCC=C + [H], 107.0
C-C: [CH]=C + [CH2]CN(C)C=C, 100.6
C-N: C=CCC[N]C + [CH]=C, 95.5
C-H: C=CC[CH]N(C)C=C + [H], 91.5
C-H: [CH2]N(C=C)CCC=C + [H], 91.0
C-H: C=C[CH]CN(C)C=C + [H], 86.0
C-N: [CH2]CC=C + C=C[N]C, 70.2
C-N: C=CCC[N]C=C + [CH3], 68.9
C-C: [CH2]C=C + [CH2]N(C)C=C, 65.4

**CC(=O)OC1CN(N(C)C)CCO1**

C-H: CC(=O)O[C]1CN(N(C)C)CCO1 + [H], 98.9
C-H: [CH2]C(=O)OC1CN(N(C)C)CCO1 + [H], 98.6
C-H: CC(=O)OC1CN(N(C)C)C[CH]O1 + [H], 98.1
C-O: C[C]=O + CN(C)N1CCOC([O])C1, 97.2
C-H: [CH2]N(C)N1CCOC(OC(C)=O)C1 + [H], 93.7
C-C: [CH3] + CN(C)N1CCOC(O[C]=O)C1, 93.5
C-H: CC(=O)OC1CN(N(C)C)[CH]CO1 + [H], 92.7
C-O: CC([O])=O + CN(C)N1C[CH]OCC1, 90.9
C-N: C[N]N1CCOC(OC(C)=O)C1 + [CH3], 64.1
N-N: CC(=O)OC1C[N]CCO1 + C[N]C, 57.5

**Oc1ccc2ccc(C3CC3)nc2c1**

C-H: Oc1[c]c2nc(C3CC3)ccc2cc1 + [H], 115.7
C-H: Oc1[c]cc2ccc(C3CC3)nc2c1 + [H], 114.3
C-H: Oc1ccc2c[c]c(C3CC3)nc2c1 + [H], 113.3
C-H: Oc1c[c]c2ccc(C3CC3)nc2c1 + [H], 112.9
C-H: Oc1ccc2[c]cc(C3CC3)nc2c1 + [H], 112.3
C-O: [OH] + [c]1ccc2ccc(C3CC3)nc2c1, 112.2
C-C: Oc1ccc2cc[c]nc2c1 + [CH]1CC1, 110.0
C-H: Oc1ccc2ccc(C3[CH]C3)nc2c1 + [H], 108.9
C-H: Oc1ccc2ccc([C]3CC3)nc2c1 + [H], 100.9
O-H: [O]c1ccc2ccc(C3CC3)nc2c1 + [H], 87.5

**CC1CCN(c2ccccc2)C1**

C-H: CC1CCN(c2cc[c]cc2)C1 + [H], 113.8
C-H: CC1CCN(c2[c]cccc2)C1 + [H], 112.5
C-H: CC1CCN(c2c[c]ccc2)C1 + [H], 112.0
C-H: [CH2]C1CCN(c2ccccc2)C1 + [H], 101.6
C-H: CC1[CH]CN(c2ccccc2)C1 + [H], 98.6
C-H: C[C]1CCN(c2ccccc2)C1 + [H], 96.3
C-N: CC1CC[N]C1 + [c]1ccccc1, 96.1
C-H: CC1C[CH]N(c2ccccc2)C1 + [H], 89.6
C-H: CC1[CH]N(c2ccccc2)CC1 + [H], 89.5
C-C: [CH3] + [CH]1CCN(c2ccccc2)C1, 88.3